# Geometry and vibrations (calculated, gas phase, Å, at the energy minimum)

## C=C(C)C[C@@H]([SiH3])C#N, C6H11NSi

Harmonic vibrations (cm^-1): 62, 70, 119, 130, 177, 184, 234, 260, 390, 414, 454, 503, 532, 578, 652, 714, 745, 844, 926, 933, 944, 954, 965, 991, 999, 1032, 1057, 1072, 1142, 1244, 1292, 1327, 1360, 1419, 1454, 1486, 1497, 1503, 1705, 2265, 2276, 2278, 2279, 3028, 3034, 3053, 3087, 3097, 3131, 3144, 3233
Zero-point energy: 396 kJ/mol
Entropy at 298.15 K (vibrations below 60 cm^-1 counted as 60): 415.1 J/(mol K)
Rotational constants (GHz): 2.510, 1.062, 0.908

19
C=C(C)C[C@@H]([SiH3])C#N
C 0.1335 -0.5069 -2.1915
C 0.1525 0.3875 -1.2012
C -0.7320 1.5984 -1.2007
C 1.0710 0.2185 -0.0231
C 0.3034 0.0508 1.3099
Si -0.9467 -1.3797 1.2622
C 1.2416 -0.1686 2.4027
N 1.9977 -0.3823 3.2531
H 0.7781 -1.3753 -2.1765
H -0.5232 -0.3870 -3.0422
H -1.2982 1.6706 -2.1262
H -0.1406 2.5081 -1.0823
H -1.4444 1.5687 -0.3739
H 1.7269 1.0883 0.0636
H 1.7064 -0.6542 -0.1731
H -0.2518 0.9642 1.5370
H -1.4344 -1.6163 2.6315
H -0.2676 -2.5790 0.7417
H -2.0723 -1.0056 0.3890

## CC(=O)[C@@]1(F)CC[C@H](C/C=C\n2cnnn2)C1, C11H15FN4O

Harmonic vibrations (cm^-1): 19, 33, 54, 69, 82, 100, 146, 161, 176, 198, 250, 263, 279, 322, 358, 387, 406, 415, 507, 516, 575, 588, 608, 646, 674, 724, 758, 772, 788, 830, 855, 898, 903, 913, 950, 966, 976, 978, 1000, 1016, 1023, 1036, 1052, 1068, 1079, 1114, 1121, 1158, 1174, 1192, 1220, 1235, 1250, 1272, 1279, 1294, 1301, 1318, 1320, 1342, 1347, 1370, 1386, 1403, 1440, 1462, 1468, 1477, 1481, 1492, 1500, 1508, 1518, 1728, 1775, 3038, 3051, 3053, 3059, 3067, 3071, 3110, 3113, 3119, 3121, 3129, 3164, 3172, 3230, 3304
Zero-point energy: 683 kJ/mol
Entropy at 298.15 K (vibrations below 60 cm^-1 counted as 60): 531.5 J/(mol K)
Rotational constants (GHz): 0.731, 0.308, 0.247

32
CC(=O)[C@@]1(F)CC[C@H](C/C=C\n2cnnn2)C1
C 2.0931 2.4608 -1.6921
C 0.6734 2.0474 -1.9406
O 0.1257 2.1549 -3.0148
C -0.1192 1.4649 -0.7801
F 0.7070 1.4250 0.3616
C -1.3675 2.2516 -0.4231
C -2.1432 1.2891 0.4808
C -1.7707 -0.1373 0.0026
C -1.3564 -1.0236 1.1842
C -1.0715 -2.4320 0.7760
C 0.0758 -3.1102 0.7842
N 1.3493 -2.6467 1.1827
C 1.9287 -1.4343 1.2929
N 3.1770 -1.5862 1.6635
N 3.3650 -2.9291 1.7792
N 2.2918 -3.5715 1.4904
C -0.6455 0.0626 -1.0348
H 2.6770 1.6059 -1.3516
H 2.1313 3.2000 -0.8926
H 2.5114 2.8658 -2.6074
H -1.9025 2.4505 -1.3514
H -1.1259 3.2013 0.0511
H -3.2154 1.4706 0.4454
H -1.8243 1.4192 1.5154
H -2.6259 -0.6079 -0.4847
H -0.5124 -0.5703 1.7015
H -2.1843 -1.0395 1.8979
H -1.9207 -2.9991 0.4134
H 0.1225 -4.1463 0.4883
H 1.4509 -0.4957 1.0847
H 0.1443 -0.6864 -0.9723
H -1.0386 0.0463 -2.0504

## CC(=O)N1C[C@@H]1[C@@H]1CO1, C6H9NO2

Harmonic vibrations (cm^-1): 46, 67, 93, 104, 179, 255, 279, 424, 472, 541, 602, 640, 740, 790, 867, 900, 955, 981, 1014, 1044, 1068, 1075, 1109, 1130, 1136, 1164, 1176, 1184, 1226, 1290, 1327, 1402, 1428, 1466, 1482, 1489, 1517, 1528, 1774, 3054, 3122, 3130, 3132, 3133, 3142, 3171, 3224, 3229
Zero-point energy: 385 kJ/mol
Entropy at 298.15 K (vibrations below 60 cm^-1 counted as 60): 399.2 J/(mol K)
Rotational constants (GHz): 3.244, 1.139, 0.948

18
CC(=O)N1C[C@@H]1[C@@H]1CO1
C -1.6262 -1.7915 -0.0635
C -1.8018 -0.3430 0.3042
O -2.8109 0.1128 0.7877
N -0.6963 0.4626 -0.0063
C -0.2950 1.5118 0.9026
C 0.5464 0.2879 0.7209
C 1.8023 0.3028 -0.0744
C 1.7946 0.6312 -1.4958
O 1.9223 -0.7274 -1.0572
H -0.8626 -1.9186 -0.8260
H -2.5796 -2.1937 -0.3917
H -1.3183 -2.3395 0.8277
H -0.8650 1.6069 1.8167
H 0.0165 2.4337 0.4330
H 0.5281 -0.4242 1.5394
H 2.7095 0.4780 0.4937
H 2.6868 1.0469 -1.9449
H 0.8492 0.8633 -1.9662

## C=C(O/N=C(/NO)c1csnn1)C(C)C, C8H12N4O2S

Harmonic vibrations (cm^-1): 20, 35, 60, 68, 82, 136, 148, 192, 220, 230, 265, 268, 285, 319, 341, 376, 392, 404, 468, 506, 526, 573, 594, 628, 651, 670, 743, 750, 796, 811, 826, 860, 862, 914, 934, 936, 971, 978, 981, 1002, 1054, 1104, 1122, 1148, 1190, 1248, 1276, 1308, 1342, 1353, 1381, 1388, 1406, 1416, 1431, 1492, 1496, 1500, 1511, 1524, 1532, 1669, 1718, 3010, 3037, 3041, 3112, 3118, 3125, 3126, 3198, 3296, 3298, 3540, 3779
Zero-point energy: 545 kJ/mol
Entropy at 298.15 K (vibrations below 60 cm^-1 counted as 60): 524.0 J/(mol K)
Rotational constants (GHz): 0.810, 0.324, 0.241

27
C=C(O/N=C(/NO)c1csnn1)C(C)C
C -1.3160 -2.1926 0.3392
C -0.7267 -1.0641 0.7225
O -0.1903 -0.1232 -0.1417
N -0.2973 -0.4880 -1.4824
C 0.2293 0.3884 -2.2606
N 0.3579 -0.0030 -3.6001
O -0.2976 0.9147 -4.4752
C 0.8102 1.6915 -1.9165
C 0.7773 2.3712 -0.7219
S 1.6049 3.8195 -0.9205
N 1.9653 3.5006 -2.5350
N 1.4888 2.3701 -2.9015
C -0.5058 -0.5774 2.1266
C -1.2637 -1.3967 3.1596
C 0.9889 -0.5467 2.4541
H -1.7111 -2.8560 1.0899
H -1.4098 -2.4570 -0.6993
H -0.1162 -0.8881 -3.7307
H 0.4343 1.4679 -4.7698
H 0.3157 2.0629 0.1966
H -0.8834 0.4504 2.1602
H -0.8965 -2.4227 3.1859
H -2.3317 -1.4184 2.9507
H -1.1155 -0.9662 4.1489
H 1.5469 0.0414 1.7280
H 1.1505 -0.1188 3.4431
H 1.3916 -1.5599 2.4499

## C=C(O/N=C(\NO)c1csnn1)C(C)C, C8H12N4O2S

Harmonic vibrations (cm^-1): 20, 37, 57, 65, 76, 128, 155, 171, 219, 222, 262, 273, 285, 316, 341, 348, 371, 388, 461, 522, 529, 552, 590, 638, 649, 722, 733, 744, 774, 807, 816, 828, 852, 903, 932, 936, 966, 978, 983, 1015, 1074, 1103, 1122, 1148, 1191, 1248, 1282, 1297, 1343, 1369, 1389, 1403, 1406, 1416, 1431, 1496, 1499, 1502, 1511, 1523, 1570, 1666, 1716, 3025, 3038, 3041, 3112, 3117, 3126, 3129, 3197, 3271, 3294, 3590, 3771
Zero-point energy: 545 kJ/mol
Entropy at 298.15 K (vibrations below 60 cm^-1 counted as 60): 527.7 J/(mol K)
Rotational constants (GHz): 1.252, 0.234, 0.205

27
C=C(O/N=C(\NO)c1csnn1)C(C)C
C -0.0764 -0.5838 2.2396
C 0.5762 -0.7819 1.0974
O 0.3998 -0.0243 -0.0454
N -0.6237 0.9270 0.0741
C -0.6990 1.6021 -1.0200
N 0.2016 1.5189 -2.0665
O -0.3960 1.6258 -3.3469
C -1.7399 2.6328 -1.0858
C -2.8784 2.6804 -0.3228
S -3.7132 4.0773 -0.7385
N -2.5703 4.5396 -1.8797
N -1.6080 3.6894 -1.9444
C 1.6030 -1.8381 0.8036
C 2.0992 -2.5397 2.0585
C 1.0525 -2.8540 -0.1997
H -0.8082 0.1980 2.3432
H 0.1369 -1.2216 3.0807
H 0.7268 0.6575 -2.0503
H -0.3551 2.5725 -3.5243
H -3.1989 1.9663 0.4151
H 2.4484 -1.3234 0.3365
H 1.2946 -3.1012 2.5336
H 2.4995 -1.8323 2.7825
H 2.8856 -3.2464 1.7970
H 1.8238 -3.5750 -0.4687
H 0.2154 -3.3967 0.2403
H 0.7037 -2.3690 -1.1090

## N#CO[C@@](O)(CO)[C@@]1(Cl)C[C@@H](CN)SCC[C@@H]1CN, C11H20ClN3O3S

Harmonic vibrations (cm^-1): 39, 47, 78, 84, 98, 116, 135, 148, 155, 163, 195, 199, 215, 229, 241, 248, 259, 275, 287, 307, 324, 344, 360, 392, 399, 409, 430, 458, 479, 499, 534, 558, 592, 615, 652, 665, 697, 714, 722, 800, 838, 870, 879, 888, 908, 920, 944, 966, 987, 1002, 1018, 1032, 1058, 1085, 1103, 1117, 1119, 1128, 1130, 1160, 1170, 1182, 1192, 1229, 1238, 1246, 1272, 1304, 1307, 1314, 1336, 1349, 1362, 1381, 1386, 1389, 1402, 1405, 1412, 1420, 1435, 1476, 1485, 1496, 1497, 1505, 1521, 1551, 1649, 1670, 2289, 3024, 3032, 3046, 3048, 3050, 3068, 3071, 3072, 3074, 3090, 3112, 3123, 3128, 3130, 3137, 3492, 3526, 3578, 3612, 3812
Zero-point energy: 852 kJ/mol
Entropy at 298.15 K (vibrations below 60 cm^-1 counted as 60): 605.3 J/(mol K)
Rotational constants (GHz): 0.443, 0.262, 0.217

39
N#CO[C@@](O)(CO)[C@@]1(Cl)C[C@@H](CN)SCC[C@@H]1CN
N 4.1914 -2.1803 1.1971
C 3.2655 -1.6650 0.7186
O 2.2410 -1.0653 0.2338
C 0.9449 -1.8455 0.3385
O 0.9595 -2.8622 -0.5544
C 0.8962 -2.4994 1.7275
O 1.3379 -1.6974 2.7978
C -0.0919 -0.7293 0.0090
Cl -1.6914 -1.5832 0.0972
C -0.1060 0.3383 1.1001
C -1.2697 1.3428 1.1203
C -0.8172 2.6180 1.8428
N -1.8526 3.5836 2.1565
S -2.0947 1.7095 -0.4505
C -0.7430 2.2514 -1.5120
C 0.4760 1.3313 -1.5250
C 0.2300 -0.1799 -1.4336
C -0.7012 -0.6734 -2.5383
N -0.5574 -2.1320 -2.7157
H 0.4803 -2.6329 -1.3957
H 1.4822 -3.4144 1.6406
H -0.1382 -2.7782 1.9130
H 2.2866 -1.8177 2.8926
H -0.1009 -0.1570 2.0685
H 0.8414 0.8742 1.0476
H -2.0926 0.8995 1.6865
H -0.0559 3.1103 1.2315
H -0.3231 2.3272 2.7728
H -2.4944 3.2000 2.8379
H -2.3958 3.7780 1.3238
H -0.4372 3.2669 -1.2618
H -1.2047 2.2925 -2.4994
H 1.1677 1.6284 -0.7397
H 1.0112 1.5071 -2.4622
H 1.2003 -0.6130 -1.6786
H -0.4158 -0.1639 -3.4601
H -1.7327 -0.4085 -2.3201
H -0.2597 -2.3578 -3.6537
H -1.4363 -2.6027 -2.5531